## Conformers of C=CN1CCCCC[C@@H](OC(=O)C2(Sc3nccnn3)CC2)C1 (computed, gas phase, atoms numbered as in the SMILES, hydrogens last, from a machine-learned potential, ±0.4 kJ/mol)

| conformer | shape | ΔE (kJ/mol) |
| --- | --- | --- |
| 1 | C1-C2-N3-C4 168°; C8-C9-O10-C11 -81°; C9-O10-C11-O12 -7°; O10-C11-C13-S14 -4°; C11-C13-S14-C15 -67° | 0.0 |
| 2 | C1-C2-N3-C4 -1°; C8-C9-O10-C11 -158°; C9-O10-C11-O12 6°; O10-C11-C13-S14 176°; C11-C13-S14-C15 -68° | 2.5 |
| 3 | C1-C2-N3-C4 -7°; C8-C9-O10-C11 -147°; C9-O10-C11-O12 -6°; O10-C11-C13-S14 -3°; C11-C13-S14-C15 -68° | 9.5 |
| 4 | C1-C2-N3-C4 159°; C8-C9-O10-C11 -146°; C9-O10-C11-O12 -2°; O10-C11-C13-S14 -2°; C11-C13-S14-C15 -69° | 11.9 |
| 5 | C1-C2-N3-C4 178°; C8-C9-O10-C11 -78°; C9-O10-C11-O12 -4°; O10-C11-C13-S14 -5°; C11-C13-S14-C15 -69° | 13.6 |